# Vibrations, computed (isolated molecules, harmonic)

## COC[C@@H]([C@H]1CCC[C@@H](S(N)(=O)=O)[C@@H]1Cc1ncno1)[Si](C)(C)C, C15H29N3O4SSi

Harmonic vibrations (cm^-1): 18, 28, 46, 48, 57, 62, 71, 82, 93, 116, 124, 125, 140, 159, 161, 171, 180, 194, 200, 212, 216, 219, 226, 229, 248, 257, 273, 302, 310, 342, 354, 374, 397, 414, 430, 462, 492, 522, 532, 576, 611, 642, 648, 650, 676, 681, 695, 695, 700, 709, 752, 764, 775, 791, 818, 856, 858, 863, 869, 877, 892, 909, 920, 921, 929, 951, 972, 978, 1005, 1020, 1043, 1055, 1066, 1076, 1093, 1100, 1134, 1148, 1153, 1159, 1171, 1183, 1185, 1199, 1205, 1212, 1231, 1265, 1278, 1281, 1285, 1285, 1293, 1294, 1302, 1318, 1328, 1344, 1361, 1366, 1380, 1387, 1391, 1402, 1404, 1417, 1433, 1458, 1461, 1463, 1469, 1472, 1478, 1480, 1483, 1493, 1496, 1503, 1511, 1512, 1524, 1557, 1594, 1627, 2992, 3000, 3021, 3023, 3024, 3025, 3026, 3027, 3046, 3049, 3052, 3053, 3058, 3070, 3087, 3098, 3100, 3101, 3104, 3105, 3107, 3113, 3115, 3118, 3127, 3143, 3272, 3533, 3644
Zero-point energy: 1171.9 kJ/mol
Entropy at 298.15 K (vibrations below 60 cm^-1 counted as 60): 745.5 J/(mol K)
Rotational constants (GHz): 0.236, 0.196, 0.149

## O=CNNc1nocc1/C=N/O, C5H6N4O3

Harmonic vibrations (cm^-1): 44, 57, 111, 118, 166, 178, 242, 316, 346, 381, 391, 410, 444, 482, 555, 580, 628, 735, 775, 851, 852, 870, 918, 957, 978, 1009, 1023, 1045, 1172, 1234, 1268, 1296, 1311, 1408, 1418, 1446, 1498, 1551, 1577, 1646, 1708, 1785, 3008, 3139, 3266, 3563, 3636, 3842
Zero-point energy: 336.3 kJ/mol
Entropy at 298.15 K (vibrations below 60 cm^-1 counted as 60): 436.9 J/(mol K)
Rotational constants (GHz): 1.168, 0.762, 0.524